# Calculated vibrations (gas phase, harmonic)

## O=[N+]([O-])[C@@H]1CCOCSC1, C5H9NO3S

Vibrational wavenumbers, cm⁻¹: 12, 86, 158, 210, 252, 266, 303, 319, 385, 434, 511, 587, 671, 696, 719, 791, 838, 852, 906, 942, 978, 1004, 1033, 1072, 1148, 1157, 1214, 1250, 1270, 1288, 1334, 1345, 1351, 1378, 1390, 1408, 1418, 1468, 1470, 1475, 1514, 1608, 3010, 3040, 3059, 3062, 3111, 3117, 3121, 3133, 3134
Zero-point energy: 4.110 eV
Entropy at 298.15 K (vibrations below 60 cm^-1 counted as 60): 399.9 J/(mol K)
Rotational constants (GHz): 2.064, 0.825, 0.678

## O=[N+]([O-])[C@@H]1CCS[C@H](C(F)F)C1, C6H9F2NO2S

Vibrational wavenumbers, cm⁻¹: 19, 61, 84, 108, 129, 216, 236, 267, 287, 335, 381, 412, 448, 523, 546, 592, 696, 736, 756, 766, 850, 908, 934, 965, 1034, 1057, 1081, 1095, 1110, 1144, 1157, 1159, 1229, 1249, 1272, 1303, 1318, 1342, 1354, 1390, 1391, 1400, 1415, 1435, 1476, 1487, 1501, 1614, 3046, 3049, 3050, 3054, 3095, 3097, 3110, 3116, 3122
Zero-point energy: 4.340 eV
Entropy at 298.15 K (vibrations below 60 cm^-1 counted as 60): 448.4 J/(mol K)
Rotational constants (GHz): 1.273, 0.513, 0.398

## O=[N+]([O-])[C@@H]1CCSCC[C@H]1NCCOc1cccc(C(F)(F)F)c1, C15H19F3N2O3S

Vibrational wavenumbers, cm⁻¹: 5, 11, 16, 17, 49, 64, 74, 86, 117, 130, 160, 164, 194, 200, 217, 239, 252, 278, 292, 328, 332, 336, 346, 386, 410, 419, 436, 461, 492, 504, 527, 528, 562, 593, 618, 659, 664, 675, 710, 710, 740, 750, 758, 786, 811, 844, 860, 873, 880, 889, 917, 923, 946, 953, 988, 998, 1004, 1014, 1044, 1071, 1081, 1088, 1093, 1118, 1121, 1136, 1164, 1171, 1181, 1183, 1186, 1212, 1220, 1236, 1249, 1259, 1279, 1304, 1308, 1315, 1318, 1322, 1352, 1356, 1365, 1371, 1383, 1388, 1396, 1406, 1415, 1429, 1465, 1477, 1481, 1488, 1494, 1512, 1517, 1532, 1544, 1615, 1650, 1658, 2969, 2979, 3029, 3034, 3042, 3049, 3056, 3072, 3089, 3096, 3106, 3110, 3116, 3131, 3196, 3211, 3215, 3228, 3511
Zero-point energy: 9.261 eV
Entropy at 298.15 K (vibrations below 60 cm^-1 counted as 60): 656.3 J/(mol K)
Rotational constants (GHz): 0.316, 0.116, 0.104

## O=[N+]([O-])[C@@H]1CCc2[nH]ccc2C1, C8H10N2O2

Vibrational wavenumbers, cm⁻¹: 22, 72, 151, 177, 232, 274, 293, 338, 386, 456, 478, 543, 631, 650, 665, 704, 722, 744, 790, 852, 858, 913, 923, 944, 973, 1016, 1080, 1091, 1111, 1129, 1159, 1190, 1221, 1246, 1266, 1298, 1314, 1340, 1367, 1384, 1396, 1416, 1450, 1492, 1496, 1508, 1514, 1530, 1608, 1642, 3020, 3043, 3059, 3070, 3087, 3108, 3123, 3248, 3276, 3686
Zero-point energy: 4.883 eV
Entropy at 298.15 K (vibrations below 60 cm^-1 counted as 60): 411.2 J/(mol K)
Rotational constants (GHz): 2.416, 0.566, 0.501

## O=[N+]([O-])[C@@H]1CCc2[nH]nnc2C1, C6H8N4O2

Vibrational wavenumbers, cm⁻¹: 19, 73, 154, 180, 243, 285, 298, 339, 396, 475, 544, 562, 671, 680, 712, 721, 745, 801, 854, 913, 944, 980, 1012, 1023, 1067, 1096, 1126, 1164, 1206, 1216, 1258, 1259, 1286, 1318, 1333, 1358, 1384, 1390, 1402, 1417, 1492, 1494, 1508, 1535, 1613, 1648, 3041, 3059, 3065, 3090, 3104, 3115, 3126, 3666
Zero-point energy: 4.244 eV
Entropy at 298.15 K (vibrations below 60 cm^-1 counted as 60): 405.7 J/(mol K)
Rotational constants (GHz): 2.442, 0.573, 0.508

## O=[N+]([O-])[C@@H]1CCc2cc(B(O)O)cnc2[C@H]1Cc1nncs1, C12H13BN4O4S

Vibrational wavenumbers, cm⁻¹: 16, 25, 33, 37, 47, 71, 94, 103, 143, 155, 184, 204, 229, 246, 292, 328, 330, 355, 392, 418, 429, 456, 465, 476, 524, 530, 553, 560, 569, 604, 622, 647, 676, 685, 702, 714, 748, 775, 779, 827, 840, 875, 879, 914, 919, 951, 955, 960, 972, 986, 1012, 1028, 1048, 1054, 1102, 1133, 1139, 1179, 1189, 1201, 1224, 1246, 1247, 1260, 1272, 1288, 1300, 1327, 1337, 1364, 1376, 1378, 1392, 1400, 1409, 1420, 1442, 1445, 1482, 1486, 1498, 1502, 1505, 1602, 1610, 1648, 3030, 3044, 3063, 3082, 3087, 3101, 3118, 3144, 3169, 3179, 3243, 3879, 3883
Zero-point energy: 7.121 eV
Entropy at 298.15 K (vibrations below 60 cm^-1 counted as 60): 599.9 J/(mol K)
Rotational constants (GHz): 0.379, 0.189, 0.148